Calculated electron affinities of radicals (gas phase, 298.15 K, ±0.5 kcal/mol)

radical: anion | electron affinity (kcal/mol)
[NH]Cc1csc(C=O)n1: [NH-]Cc1csc(C=O)n1 | 30.8
[CH2]C(=O)NCSCC#N: [CH2-]C(=O)NCSCC#N | 48.3
CC(=O)[N]CSCC#N: CC(=O)[N-]CSCC#N | 78.0
CC(=O)NCS[CH]C#N: CC(=O)NCS[CH-]C#N | 50.1